## Computed conformers (isolated molecules, atoms numbered as in the SMILES, hydrogens last, from a machine-learned potential, ±0.4 kJ/mol)

### CC(=O)OCC(=O)N(C)C

conformer: shape, energy above the lowest (kJ/mol)
- 1: C1-C2-O4-C5 -170°; C2-O4-C5-C6 74°; O4-C5-C6-O7 3°; C5-C6-N8-C9 9°, 0.00
- 2: C1-C2-O4-C5 -178°; C2-O4-C5-C6 -136°; O4-C5-C6-O7 -119°; C5-C6-N8-C9 2°, 5.28
- 3: C1-C2-O4-C5 178°; C2-O4-C5-C6 174°; O4-C5-C6-O7 118°; C5-C6-N8-C9 1°, 6.29

### CC(=O)OCC(=O)N(C)CC#N

- 1: C1-C2-O4-C5 172°; C2-O4-C5-C6 -74°; O4-C5-C6-O7 -3°; C5-C6-N8-C9 10°; C6-N8-C10-C11 -103°, 0.00
- 2: C1-C2-O4-C5 -172°; C2-O4-C5-C6 74°; O4-C5-C6-O7 3°; C5-C6-N8-C9 10°; C6-N8-C10-C11 -109°, 1.66
- 3: C1-C2-O4-C5 174°; C2-O4-C5-C6 129°; O4-C5-C6-O7 116°; C5-C6-N8-C9 172°; C6-N8-C10-C11 98°, 2.37
- 4: C1-C2-O4-C5 -177°; C2-O4-C5-C6 68°; O4-C5-C6-O7 48°; C5-C6-N8-C9 -172°; C6-N8-C10-C11 -91°, 5.29
- 5: C1-C2-O4-C5 171°; C2-O4-C5-C6 -74°; O4-C5-C6-O7 -3°; C5-C6-N8-C9 171°; C6-N8-C10-C11 85°, 5.65

### CC(=O)OCC(=O)N(C)CC(C)(C)C

- 1: C1-C2-O4-C5 -170°; C2-O4-C5-C6 73°; O4-C5-C6-O7 4°; C5-C6-N8-C9 11°; C6-N8-C10-C11 100°, 0.00
- 2: C1-C2-O4-C5 -170°; C2-O4-C5-C6 72°; O4-C5-C6-O7 8°; C5-C6-N8-C9 -173°; C6-N8-C10-C11 102°, 0.92
- 3: C1-C2-O4-C5 169°; C2-O4-C5-C6 -74°; O4-C5-C6-O7 0°; C5-C6-N8-C9 -172°; C6-N8-C10-C11 104°, 3.40
- 4: C1-C2-O4-C5 -179°; C2-O4-C5-C6 66°; O4-C5-C6-O7 -143°; C5-C6-N8-C9 18°; C6-N8-C10-C11 95°, 7.26
- 5: C1-C2-O4-C5 -180°; C2-O4-C5-C6 175°; O4-C5-C6-O7 115°; C5-C6-N8-C9 9°; C6-N8-C10-C11 99°, 7.92